Distorted molecules, calculated positions (Å) and forces (eV/Å, ±0.009). Atoms in the order of the SMILES, hydrogens last

## NCC[C@H](Br)[C@H]1CO1

Energy above the relaxed shape: 6.959 eV

N1: at (-0.873, 0.963, 1.714); force (4.987, 3.751, 1.674)
C2: at (-1.286, -0.278, 1.295); force (3.508, 2.426, -5.869)
C3: at (-1.407, -0.249, -0.267); force (-0.740, 0.394, 0.065)
C4: at (-0.034, 0.215, -0.947); force (-6.743, 2.330, -1.817)
Br5: at (-0.575, 0.052, -3.033); force (0.763, 0.186, 1.559)
C6: at (1.132, -0.596, -0.671); force (-16.395, -4.816, -5.969)
C7: at (2.189, -0.031, -0.861); force (19.967, 10.099, -4.356)
O8: at (1.619, -0.158, 0.359); force (4.576, 2.334, 11.294)
H9: at (0.320, 1.010, 1.579); force (-4.559, 0.074, 0.997)
H10: at (-1.132, 1.159, 2.710); force (0.795, -0.271, -1.293)
H11: at (-2.123, -0.458, 1.665); force (-7.867, -1.409, 2.809)
H12: at (-0.731, -1.005, 1.660); force (3.200, -3.856, 1.074)
H13: at (-2.267, 0.662, -0.470); force (2.361, -2.973, 0.142)
H14: at (-1.674, -1.320, -0.603); force (-0.002, 1.855, 0.090)
H15: at (-0.117, 1.355, -0.746); force (1.448, -1.909, -0.556)
H16: at (0.875, -1.516, -0.870); force (-0.595, -5.517, -0.530)
H17: at (3.364, -0.514, -0.935); force (-3.731, 0.819, 0.054)
H18: at (2.355, 1.171, -1.212); force (-0.972, -3.514, 0.631)

## COC(=O)CC(=O)OCNC(C)=O

Energy above the relaxed shape: 0.468 eV

C1: at (0.861, 1.987, -3.104); force (1.766, -2.107, 1.739)
O2: at (-0.149, 2.266, -2.152); force (-0.458, 0.052, 0.851)
C3: at (-0.063, 1.599, -0.995); force (3.293, -1.741, 0.531)
O4: at (0.860, 0.783, -0.735); force (-2.735, 2.186, -0.816)
C5: at (-1.112, 2.028, -0.010); force (-0.803, -0.163, 0.058)
C6: at (-1.133, 1.086, 1.164); force (0.327, -1.789, 0.569)
O7: at (-0.577, 1.261, 2.234); force (-0.912, -0.096, -1.408)
O8: at (-1.770, -0.117, 0.812); force (0.819, 2.275, 0.668)
C9: at (-1.535, -1.168, 1.768); force (-1.163, -1.050, -0.755)
N10: at (-0.212, -1.605, 1.757); force (2.171, 0.342, 0.151)
C11: at (0.276, -2.386, 0.694); force (-0.264, 0.539, 1.211)
C12: at (1.779, -2.437, 0.585); force (0.249, 1.498, 0.685)
O13: at (-0.493, -2.980, -0.018); force (-0.020, -0.262, -0.508)
H14: at (1.895, 2.175, -2.705); force (-1.112, 0.242, -0.336)
H15: at (0.624, 2.517, -3.954); force (-0.342, 1.311, -1.632)
H16: at (0.850, 0.914, -3.321); force (-0.076, 0.156, -0.078)
H17: at (-0.912, 3.039, 0.364); force (-0.037, -0.213, -0.327)
H18: at (-2.079, 1.977, -0.535); force (0.267, 0.271, 0.285)
H19: at (-2.175, -1.984, 1.381); force (0.330, 0.490, 0.428)
H20: at (-1.813, -0.873, 2.768); force (-0.177, 0.282, 0.099)
H21: at (0.457, -0.963, 2.215); force (-0.631, -0.765, -0.552)
H22: at (2.058, -3.307, 0.039); force (0.263, -0.527, -0.367)
H23: at (2.094, -1.510, 0.036); force (-0.213, -0.831, 0.384)
H24: at (2.283, -2.411, 1.587); force (-0.541, -0.098, -0.879)

## CC(=O)OC/C(N)=N/O

Energy above the relaxed shape: 0.430 eV

C1: at (0.580, -1.590, 2.427); force (2.640, -1.812, -1.014)
C2: at (0.370, -0.425, 1.595); force (0.550, 4.862, -1.227)
O3: at (1.060, 0.657, 1.595); force (-2.303, -4.090, -0.003)
O4: at (-0.760, -0.560, 0.836); force (1.421, -0.077, 0.941)
C5: at (-1.146, 0.574, 0.059); force (0.205, 0.290, 0.254)
C6: at (-0.428, 0.641, -1.228); force (0.135, 0.271, -2.380)
N7: at (0.836, 1.169, -1.260); force (-0.015, -0.238, 0.581)
N8: at (-1.101, 0.314, -2.310); force (0.560, 0.094, 0.987)
O9: at (-0.270, 0.485, -3.464); force (0.621, 0.405, 1.353)
H10: at (0.559, -2.525, 1.805); force (-0.044, 0.917, 0.515)
H11: at (1.563, -1.518, 2.910); force (-0.349, -0.017, -0.174)
H12: at (-0.142, -1.689, 3.160); force (-1.624, -0.051, 1.381)
H13: at (-1.005, 1.498, 0.619); force (0.117, -0.140, 0.087)
H14: at (-2.180, 0.414, -0.112); force (-0.873, -0.055, -0.331)
H15: at (1.359, 1.046, -2.115); force (-0.139, 0.014, 0.267)
H16: at (1.323, 1.205, -0.363); force (-0.184, -0.028, -0.620)
H17: at (-0.815, 0.179, -4.166); force (-0.715, -0.345, -0.617)